## Calculated deprotonation enthalpies (isolated molecules, 298.15 K, ±0.5 kcal/mol)

### CC(C)C1CCC(=O)O1

ion formed: atom; deprotonation enthalpy (kcal/mol)
CC(C)C1C[CH-]C(=O)O1: C; 368.9

### C=CCC(O)O

C=CCC([O-])O: O; 361.9

### CC(=O)Nc1cccnc1P(C)(C)=O

CC(=O)[N-]c1cccnc1P(C)(C)=O: N; 347.0
[CH2-]C(=O)Nc1cccnc1P(C)(C)=O: C; 366.1